# Effects of one substituent (calculated, isolated molecules, 298.15 K, ±0.6 kcal/mol)

## Bond dissociation enthalpy

substituent	molecule	product	bond dissociation enthalpy (kcal/mol)
hydroxymethyl	CC(=O)Oc1cccc(S(=O)(=O)NCCO)c1	CC(=O)Oc1[c]ccc(S(=O)(=O)NCCO)c1 + [H]	113.6
mercapto	CC(=O)Oc1cccc(S(=O)(=O)NCS)c1	CC(=O)Oc1[c]ccc(S(=O)(=O)NCS)c1 + [H]	113.9
nitro	CC(=O)Oc1cccc(S(=O)(=O)NC[N+](=O)[O-])c1	CC(=O)Oc1[c]ccc(S(=O)(=O)NC[N+](=O)[O-])c1 + [H]	114.0
fluoro	CC(=O)Oc1cccc(S(=O)(=O)NCF)c1	CC(=O)Oc1[c]ccc(S(=O)(=O)NCF)c1 + [H]	115.1
methyl	CCNS(=O)(=O)c1cccc(OC(C)=O)c1	CCNS(=O)(=O)c1cc[c]c(OC(C)=O)c1 + [H]	115.1
carbamoyl	CC(=O)Oc1cccc(S(=O)(=O)NCC(N)=O)c1	CC(=O)Oc1[c]ccc(S(=O)(=O)NCC(N)=O)c1 + [H]	115.1
carboxy	CC(=O)Oc1cccc(S(=O)(=O)NCC(=O)O)c1	CC(=O)Oc1[c]ccc(S(=O)(=O)NCC(=O)O)c1 + [H]	115.1
H	CNS(=O)(=O)c1cccc(OC(C)=O)c1	CNS(=O)(=O)c1cc[c]c(OC(C)=O)c1 + [H]	115.1
amino	CC(=O)Oc1cccc(S(=O)(=O)NCN)c1	CC(=O)Oc1[c]ccc(S(=O)(=O)NCN)c1 + [H]	115.1
ethyl	CCCNS(=O)(=O)c1cccc(OC(C)=O)c1	CCCNS(=O)(=O)c1cc[c]c(OC(C)=O)c1 + [H]	115.1
formyl	CC(=O)Oc1cccc(S(=O)(=O)NCC=O)c1	CC(=O)Oc1[c]ccc(S(=O)(=O)NCC=O)c1 + [H]	115.1
methylthio	CSCNS(=O)(=O)c1cccc(OC(C)=O)c1	CSCNS(=O)(=O)c1cc[c]c(OC(C)=O)c1 + [H]	115.1

substituent	molecule	product	bond dissociation enthalpy (kcal/mol)
4-chlorophenyl	O=C1OCC1c1ccc(Cl)cc1	O=C1OC[C]1c1ccc(Cl)cc1 + [H]	85.1
4-fluorophenyl	O=C1OCC1c1ccc(F)cc1	O=C1OC[C]1c1ccc(F)cc1 + [H]	85.1
phenyl	O=C1OCC1c1ccccc1	O=C1OC[C]1c1ccccc1 + [H]	85.3
methoxy	COC1COC1=O	CO[C]1COC1=O + [H]	89.8
phenoxy	O=C1OCC1Oc1ccccc1	O=C1OC[C]1Oc1ccccc1 + [H]	92.5
chloro	O=C1OCC1Cl	O=C1OC[C]1Cl + [H]	94.6
acetyl	CC(=O)C1COC1=O	CC(=O)[C]1COC1=O + [H]	94.9
bromo	O=C1OCC1Br	O=C1OC[C]1Br + [H]	95.6
carbamoyl	NC(=O)C1COC1=O	NC(=O)[C]1COC1=O + [H]	96.1
carboxymethyl	O=C(O)CC1COC1=O	O=C(O)C[C]1COC1=O + [H]	97.5
methoxymethyl	COCC1COC1=O	COC[C]1COC1=O + [H]	98.6
difluoromethyl	O=C1OCC1C(F)F	O=C1OC[C]1C(F)F + [H]	101.4

## Oxidation of the sulfur atom with hydrogen peroxide with OO

substituent	molecule	product	reaction enthalpy (kcal/mol)
dihydroxyboryl	O=[N+]([O-])c1ccc(CSCB(O)O)cc1	O=[N+]([O-])c1ccc(CS(=O)CB(O)O)cc1 + O	-55.7
H	CSCc1ccc([N+](=O)[O-])cc1	CS(=O)Cc1ccc([N+](=O)[O-])cc1 + O	-52.4
methyl	CCSCc1ccc([N+](=O)[O-])cc1	CCS(=O)Cc1ccc([N+](=O)[O-])cc1 + O	-52.4
2-thienyl	O=[N+]([O-])c1ccc(CSCc2cccs2)cc1	O=[N+]([O-])c1ccc(CS(=O)Cc2cccs2)cc1 + O	-51.5
dimethylamino	CN(C)CSCc1ccc([N+](=O)[O-])cc1	CN(C)CS(=O)Cc1ccc([N+](=O)[O-])cc1 + O	-50.2
acetoxy	CC(=O)OCSCc1ccc([N+](=O)[O-])cc1	CC(=O)OCS(=O)Cc1ccc([N+](=O)[O-])cc1 + O	-46.7